Isomers, calculated (isolated molecules, 298.15 K):

C11H13NO2S (±1 kJ/mol)

| isomer | ΔH relative to the lowest isomer listed (kJ/mol) |
| --- | --- |
| C[S@](=O)/C=C\C(=O)Cc1ccc(N)cc1 | 8 |
| C[S@](=O)/C=C/C(=O)Cc1ccc(N)cc1 | 0 |

C18H23N3O2S (±1.4 kJ/mol)

| isomer | ΔH relative to the lowest isomer listed (kJ/mol) |
| --- | --- |
| CC[C@]12CNCC[C@@]1(C#Cc1cnccn1)CSC[C@@H]2C(=O)OC | 8 |
| CC[C@]12CNCC[C@]1(C#Cc1cnccn1)CSC[C@@H]2C(=O)OC | 0 |
| CC[C@]12CNCC[C@@]1(C#Cc1cnccn1)CSC[C@H]2C(=O)OC | 8 |
| CC[C@]12CNCC[C@]1(C#Cc1cnccn1)CSC[C@H]2C(=O)OC | 7 |

C6H11Cl (±1.4 kJ/mol)

| isomer | ΔH relative to the lowest isomer listed (kJ/mol) |
| --- | --- |
| C[C@H]1CC[C@H](Cl)C1 | 0 |
| CC(C)C/C=C\Cl | 63 |
| C=CC(C)(C)CCl | 62 |
| CC(C)/C=C/CCl | 63 |
| C=C[C@H](Cl)CCC | 67 |
| CC[C@H](Cl)C1CC1 | 86 |
| CC(C)(C)/C=C/Cl | 59 |
| CCC/C=C/CCl | 69 |
| C=C[C@H](C)CCCl | 67 |
| C=C(C)[C@H](Cl)CC | 51 |
| C[C@H](Cl)CC1CC1 | 86 |
| CC[C@H]1C[C@@H]1CCl | 90 |

C10H12N4O6S3 (±1.4 kJ/mol)

| isomer | ΔH relative to the lowest isomer listed (kJ/mol) |
| --- | --- |
| COC(=O)[C@H]1C[C@@H](S(N)(=O)=O)S[C@@H]1C(=O)Oc1cnnnc1S | 12 |
| COC(=O)[C@H]1C[C@H](S(N)(=O)=O)S[C@@H]1C(=O)Oc1cnnnc1S | 3 |
| COC(=O)[C@H]1C[C@@H](S(N)(=O)=O)S[C@H]1C(=O)Oc1cnnnc1S | 0 |
| COC(=O)[C@H]1C[C@H](S(N)(=O)=O)S[C@H]1C(=O)Oc1cnnnc1S | 3 |

C15H24N4O3S (±4 kJ/mol)

| isomer | ΔH relative to the lowest isomer listed (kJ/mol) |
| --- | --- |
| CO[C@H]1CN[C@H]2C[C@@](C(C)=O)([C@@H](Nc3ncno3)SC)C[C@H]2C1 | 0 |
| CN[C@H]1C[C@H](Cc2nnno2)C[C@@H]2CCCCC[C@@]2(C(=O)O)S1 | 16 |

C10H21N3O2S (±1.1 kJ/mol)

| isomer | ΔH relative to the lowest isomer listed (kJ/mol) |
| --- | --- |
| NN[C@]12CCC[C@@H]1CCCC[C@H]2S(N)(=O)=O | 15 |
| NN[C@]12CCC[C@@H]1CCCC[C@@H]2S(N)(=O)=O | 16 |
| NN[C@]12CCC[C@H]1CCCC[C@@H]2S(N)(=O)=O | 0 |
| NN[C@]12CCC[C@H]1CCCC[C@H]2S(N)(=O)=O | 8 |